Calculated geometry (isolated molecules, Å, at the energy minimum):

**NS(=O)(=O)[C@@H]1CCC[C@H]1OC(=O)c1ccccc1, C12H15NO4S**

33
NS(=O)(=O)[C@@H]1CCC[C@H]1OC(=O)c1ccccc1 C12H15NO4S
N 3.137 0.282 -0.108
S 2.392 -0.989 -0.824
O 3.365 -1.597 -1.677
O 1.679 -1.771 0.137
C 1.170 -0.194 -1.832
C 1.738 0.584 -3.020
C 0.661 1.651 -3.349
C -0.425 1.503 -2.272
C 0.309 0.847 -1.116
O -0.616 0.279 -0.192
C -0.272 0.300 1.108
O 0.744 0.805 1.527
C -1.293 -0.343 1.969
C -1.031 -0.429 3.336
C -1.959 -1.018 4.182
C -3.151 -1.520 3.666
C -3.412 -1.435 2.303
C -2.484 -0.850 1.451
H 4.133 0.126 -0.064
H 2.707 0.521 0.778
H 0.528 -1.017 -2.153
H 1.958 -0.077 -3.852
H 2.672 1.060 -2.723
H 0.248 1.514 -4.346
H 1.099 2.647 -3.317
H -0.887 2.445 -1.986
H -1.214 0.826 -2.602
H 0.946 1.563 -0.597
H -0.099 -0.034 3.713
H -1.756 -1.088 5.241
H -3.874 -1.978 4.326
H -4.336 -1.827 1.903
H -2.677 -0.784 0.391

Rotational constants (GHz): 0.747, 0.236, 0.205

**C#C[C@@H](CC(C)=O)N=O, C6H7NO2**

16
C#C[C@@H](CC(C)=O)N=O C6H7NO2
C -0.585 -3.339 -1.107
C -0.473 -2.140 -1.093
C -0.282 -0.697 -1.044
C -0.224 -0.143 0.364
C -0.253 1.374 0.373
C 0.390 2.048 1.551
O -0.793 1.990 -0.518
N 0.981 -0.397 -1.847
O 1.763 0.294 -1.253
H -0.697 -4.395 -1.130
H -1.061 -0.189 -1.617
H 0.654 -0.515 0.891
H -1.103 -0.491 0.912
H 1.467 1.882 1.502
H 0.181 3.112 1.535
H 0.035 1.605 2.482

Rotational constants (GHz): 2.981, 1.049, 0.930

**C=C(C#N)/C=C\Oc1ccccc1, C11H9NO**

22
C=C(C#N)/C=C\Oc1ccccc1 C11H9NO
C -2.996 0.767 1.030
C -3.223 0.283 -0.205
C -4.588 0.011 -0.582
N -5.677 -0.214 -0.907
C -2.234 -0.013 -1.242
C -0.901 0.039 -1.133
O -0.270 0.456 -0.006
C 1.059 0.109 0.135
C 1.541 -1.129 -0.267
C 2.886 -1.426 -0.063
C 3.728 -0.504 0.545
C 3.223 0.727 0.953
C 1.886 1.041 0.748
H -3.823 0.930 1.704
H -1.997 0.995 1.362
H -2.615 -0.313 -2.206
H -0.256 -0.214 -1.964
H 0.876 -1.856 -0.711
H 3.267 -2.389 -0.371
H 4.769 -0.743 0.704
H 3.872 1.449 1.427
H 1.475 1.993 1.050

Rotational constants (GHz): 3.057, 0.318, 0.299

**CCc1cc(C=O)c([N+](=O)[O-])cc1[Si](C)(C)C, C12H17NO3Si**

34
CCc1cc(C=O)c([N+](=O)[O-])cc1[Si](C)(C)C C12H17NO3Si
C 3.097 -0.137 -0.475
C 2.112 0.699 0.342
C 0.887 -0.098 0.709
C 1.016 -1.030 1.738
C -0.026 -1.867 2.124
C 0.209 -2.765 3.297
O 1.327 -3.055 3.653
C -1.230 -1.730 1.436
N -2.363 -2.615 1.720
O -3.486 -2.194 1.488
O -2.111 -3.732 2.157
C -1.395 -0.795 0.429
C -0.343 0.041 0.037
Si -0.686 1.302 -1.333
C -2.415 1.002 -1.969
C 0.508 1.100 -2.756
C -0.601 3.034 -0.637
H 3.426 -1.006 0.094
H 2.632 -0.495 -1.393
H 3.976 0.449 -0.742
H 2.599 1.039 1.257
H 1.835 1.593 -0.215
H 1.950 -1.121 2.278
H -0.672 -3.115 3.846
H -2.361 -0.743 -0.051
H -2.535 -0.005 -2.371
H -2.629 1.706 -2.776
H -3.169 1.152 -1.196
H 0.518 0.070 -3.114
H 1.530 1.378 -2.501
H 0.189 1.735 -3.585
H -1.334 3.161 0.160
H 0.378 3.285 -0.232
H -0.833 3.759 -1.420

Rotational constants (GHz): 0.586, 0.300, 0.218

**N[C@@H]1CSCN(CCO)[C@@H]1/C(Br)=C\[C@@H]1[C@H]2CCS[C@@]12NO, C13H22BrN3O2S2**

43
N[C@@H]1CSCN(CCO)[C@@H]1/C(Br)=C\[C@@H]1[C@H]2CCS[C@@]12NO C13H22BrN3O2S2
N 0.603 -1.628 2.040
C 0.008 -1.583 0.710
C -0.271 -2.952 0.096
S 1.255 -3.835 -0.258
C 1.876 -2.550 -1.342
N 2.091 -1.267 -0.684
C 2.770 -0.383 -1.638
C 4.273 -0.605 -1.633
O 4.917 0.220 -2.590
C 0.837 -0.671 -0.219
C 1.066 0.649 0.493
Br 2.719 0.903 1.392
C 0.143 1.602 0.641
C -1.243 1.501 0.139
C -2.199 2.644 0.390
C -3.374 2.847 -0.553
C -4.557 2.066 0.020
S -3.854 0.529 0.702
C -2.339 1.377 1.186
N -1.901 1.367 2.542
O -1.629 0.010 2.925
H 1.581 -1.886 1.971
H 0.151 -2.348 2.591
H -0.961 -1.087 0.812
H -0.855 -3.555 0.790
H -0.847 -2.849 -0.827
H 1.176 -2.450 -2.188
H 2.826 -2.906 -1.733
H 2.584 0.656 -1.375
H 2.371 -0.531 -2.655
H 4.519 -1.657 -1.799
H 4.669 -0.321 -0.662
H 4.666 -0.078 -3.466
H 0.191 -0.455 -1.089
H 0.382 2.463 1.250
H -1.416 0.929 -0.763
H -1.790 3.500 0.910
H -3.619 3.905 -0.650
H -3.132 2.469 -1.546
H -5.043 2.622 0.821
H -5.301 1.810 -0.731
H -2.680 1.612 3.143
H -0.666 -0.083 2.837

Rotational constants (GHz): 0.309, 0.140, 0.124